Molecules relaxed and distorted, calculated positions (Å). Atoms in the order of the SMILES, hydrogens last

## COC/C(O)=C\C(=O)CN

Relaxed:
Positions:
C1 1.498 -3.384 0.377
O2 1.557 -2.092 0.943
C3 0.675 -1.194 0.299
C4 0.829 0.144 0.978
O5 1.721 0.183 1.975
C6 0.146 1.257 0.643
C7 -0.833 1.279 -0.433
O8 -1.116 0.303 -1.116
C9 -1.513 2.620 -0.678
N10 -2.478 2.648 -1.754
H11 1.780 -3.356 -0.678
H12 2.198 -4.008 0.924
H13 0.492 -3.799 0.466
H14 -0.359 -1.536 0.371
H15 0.909 -1.106 -0.764
H16 2.093 -0.708 2.053
H17 0.338 2.163 1.200
H18 -0.733 3.361 -0.867
H19 -1.993 2.926 0.254
H20 -3.184 1.943 -1.582
H21 -2.026 2.356 -2.611

107.9 kJ/mol higher:
Positions:
C1 1.479 -3.344 0.375
O2 1.572 -2.110 0.967
C3 0.673 -1.200 0.331
C4 0.924 0.200 0.981
O5 1.738 0.180 2.009
C6 0.198 1.287 0.655
C7 -0.836 1.305 -0.448
O8 -1.165 0.250 -1.096
C9 -1.512 2.628 -0.658
N10 -2.494 2.614 -1.837
H11 1.739 -3.395 -0.625
H12 2.210 -3.968 0.876
H13 0.521 -3.719 0.454
H14 -0.365 -1.505 0.408
H15 0.877 -1.059 -0.751
H16 2.099 -0.718 2.105
H17 0.337 2.126 1.226
H18 -0.784 3.380 -0.843
H19 -1.918 2.894 0.240
H20 -3.207 1.979 -1.587
H21 -2.101 2.368 -2.636

## C=C/N=C/C=C\c1cccs1

33.0 kJ/mol higher:
Positions:
C1 0.480 1.122 -4.316
C2 0.345 0.597 -3.105
N3 -0.461 1.240 -2.121
C4 -0.483 0.623 -0.949
C5 -1.322 1.211 0.141
C6 -1.387 0.747 1.379
C7 -0.515 -0.248 1.942
C8 0.788 -0.546 1.747
C9 1.278 -1.626 2.534
C10 0.315 -2.148 3.341
S11 -1.157 -1.387 3.159
H12 -0.065 2.055 -4.503
H13 1.109 0.656 -5.037
H14 0.860 -0.316 -2.820
H15 0.062 -0.268 -0.768
H16 -1.922 2.017 -0.195
H17 -2.099 1.162 2.014
H18 1.468 0.028 1.079
H19 2.315 -2.003 2.532
H20 0.363 -2.956 4.031

Relaxed:
Positions:
C1 0.475 1.130 -4.307
C2 0.354 0.609 -3.082
N3 -0.424 1.236 -2.108
C4 -0.483 0.655 -0.962
C5 -1.311 1.201 0.092
C6 -1.370 0.742 1.358
C7 -0.522 -0.285 1.949
C8 0.811 -0.554 1.745
C9 1.291 -1.622 2.544
C10 0.321 -2.148 3.352
S11 -1.173 -1.343 3.145
H12 -0.031 2.051 -4.557
H13 1.075 0.640 -5.058
H14 0.859 -0.319 -2.814
H15 0.053 -0.278 -0.771
H16 -1.959 2.015 -0.203
H17 -2.112 1.178 2.016
H18 1.430 0.028 1.079
H19 2.309 -1.977 2.532
H20 0.407 -2.960 4.051